# Computed conformers of CC(=O)Nc1c[nH]c(S)c1[Si](C)(C)CS (isolated molecules, atoms numbered as in the SMILES, hydrogens last, from a machine-learned potential, ±0.1 kcal/mol)

{"conformer": "1", "shape": "C1-C2-N4-C5 176°; C2-N4-C5-C6 -11°; N7-C8-S9-H22 -90°; C8-C10-Si11-C12 -68°; C10-Si11-C14-S15 76°", "energy_above_the_lowest_kcal_per_mol": 0.00}
{"conformer": "2", "shape": "C1-C2-N4-C5 -178°; C2-N4-C5-C6 9°; N7-C8-S9-H22 89°; C8-C10-Si11-C12 -143°; C10-Si11-C14-S15 51°", "energy_above_the_lowest_kcal_per_mol": 0.59}
{"conformer": "3", "shape": "C1-C2-N4-C5 -177°; C2-N4-C5-C6 9°; N7-C8-S9-H22 -90°; C8-C10-Si11-C12 1°; C10-Si11-C14-S15 82°", "energy_above_the_lowest_kcal_per_mol": 0.74}
{"conformer": "4", "shape": "C1-C2-N4-C5 -179°; C2-N4-C5-C6 -1°; N7-C8-S9-H22 87°; C8-C10-Si11-C12 -60°; C10-Si11-C14-S15 -177°", "energy_above_the_lowest_kcal_per_mol": 1.38}
{"conformer": "5", "shape": "C1-C2-N4-C5 179°; C2-N4-C5-C6 -3°; N7-C8-S9-H22 99°; C8-C10-Si11-C12 -41°; C10-Si11-C14-S15 -70°", "energy_above_the_lowest_kcal_per_mol": 2.29}